Reaction thermochemistry, computed (isolated molecules, 298.15 K, machine-learned potential, ±3 kJ/mol):

reaction: type | heat of reaction (kJ/mol) | Gibbs energy of reaction (kJ/mol)
FC1CCCC(F)(Cl)O1 + Cl ⇌ FC1CCCC(F)O1 + ClCl: reverse of the chlorination of a saturated carbon | 126.7 | 123.4
FC1CCC(Cl)C(F)O1 + Cl ⇌ FC1CCCC(F)O1 + ClCl: reverse of the chlorination of a saturated carbon | 121.1 | 118.3
C#N + CC1CCCC(O)O1 ⇌ N#CC1CCCC(O)O1 + C: reverse of the exchange of groups with methane | -17.1 | -15.9
N#CC1CCC=CO1 + O ⇌ N#CC1CCCC(O)O1: reverse of the loss of water | -60.9 | -12.1
N#CC1CCCC(=O)O1 + [H][H] ⇌ N#CC1CCCC(O)O1: reverse of the loss of hydrogen from the alcohol | -45.6 | -6.4
N#CC1CCCC(O)(Cl)O1 + Cl ⇌ N#CC1CCCC(O)O1 + ClCl: reverse of the chlorination of a saturated carbon | 144.5 | 141.2